Computed geometry (gas phase, Å, at the energy minimum)

26
C8H16N2
H 1.045 -1.515 -3.837
H 1.682 0.296 -0.170
N 1.137 -0.643 -1.946
C -0.248 -0.607 -1.835
H 2.671 -1.346 -3.167
C -0.717 1.585 2.498
H 0.808 2.259 1.327
C 1.636 -1.587 -2.927
H 2.993 -0.482 -1.054
H -1.409 2.035 3.212
H -2.901 -0.812 1.181
H 1.857 -1.472 -0.124
H -0.142 0.840 3.053
H -0.315 3.383 1.624
H -2.117 -0.349 -1.058
H 1.595 -2.624 -2.569
C -1.957 -0.519 1.615
H 0.156 -0.527 1.041
H -2.117 1.523 0.801
H -1.722 -0.991 2.559
H -0.725 -0.717 -2.801
C 1.951 -0.579 -0.756
N 0.204 2.627 2.052
C -1.481 0.886 1.405
C -0.815 -0.251 0.662
C -1.070 -0.415 -0.785
SMILES: CN(C)/C=C\[C@@H]1C[C@H]1CN